# Computed geometry (isolated molecules, Å, at the energy minimum)

24
C9H12F2O
H -1.558 0.740 3.898
H -2.129 -0.984 4.246
H 1.037 -1.251 -1.458
H 0.843 -0.730 1.837
H -0.682 -0.884 -0.150
F 0.872 -1.821 -4.110
H 1.903 1.552 0.085
C 0.864 -0.478 -2.192
H 0.102 1.423 -2.693
C 0.214 0.659 -1.934
C 1.412 -0.701 -3.545
C -0.447 0.098 0.276
C -1.616 0.543 1.153
H -1.371 1.505 1.604
H -2.264 -1.441 1.869
H 2.773 0.700 1.477
C -1.946 -0.461 2.213
C 0.834 0.017 1.053
O -0.379 1.045 -0.791
H 1.239 0.132 -4.224
H -2.476 0.687 0.496
C -1.873 -0.225 3.521
C 1.891 0.801 0.862
F 2.757 -0.927 -3.492

Structure: C=CC[C@H](C=C)O/C=C/C(F)F

24
C9H12F2O
F 0.091 -2.163 4.236
C 1.918 1.027 -1.767
C 1.208 -0.509 1.477
H -2.921 2.824 -2.598
H 1.912 0.262 1.188
H 1.044 -0.885 -1.828
C -1.757 1.196 -1.940
C -1.427 0.184 -0.888
H -1.517 -0.828 -1.289
C 1.037 0.105 -1.385
H 2.329 -1.166 3.111
C -2.713 2.114 -1.810
H -2.122 0.270 -0.053
O 0.099 -0.624 0.709
H 1.916 2.016 -1.327
C -0.013 0.345 -0.348
H -1.170 1.166 -2.851
H 2.653 0.824 -2.532
C 0.493 -2.365 2.947
H -3.317 2.172 -0.914
H 0.106 1.346 0.076
C 1.431 -1.298 2.528
F 1.116 -3.580 2.935
H -0.394 -2.433 2.323

Structure: C=CC[C@H](C=C)O/C=C\C(F)F

30
C10H11N3O4S2
H -2.072 1.090 -2.922
O -0.229 -2.491 -1.911
O 1.946 2.840 2.740
H 0.315 0.420 2.298
H -1.787 -3.306 0.616
H 0.114 1.887 1.363
C -0.416 0.082 0.297
C -2.029 0.556 -1.973
O -3.663 0.316 -0.251
S -0.433 1.037 -1.255
C 1.879 0.774 0.871
H -1.435 0.007 0.672
C -0.643 -2.214 -0.806
C 2.973 1.644 1.086
C 0.187 -1.332 0.116
O 3.740 3.683 1.848
C -1.957 -2.705 -0.278
N 1.542 -1.289 -0.388
H -2.601 -1.869 0.002
C 0.445 0.853 1.305
N 2.891 2.823 1.956
C 2.302 -0.225 0.018
C -3.093 1.041 -1.035
H -2.449 -3.307 -1.036
H 1.603 -1.571 -1.358
H -3.282 2.126 -1.046
H 0.181 -1.796 1.109
S 3.954 0.030 -0.384
N 4.114 1.411 0.496
H -2.097 -0.514 -2.148

Structure: CC(=O)[C@H]1Nc2snc([N+](=O)[O-])c2C[C@H]1SCC=O

30
C10H11N3O4S2
C -3.011 -0.680 0.452
H -3.873 -0.471 1.077
H 3.772 -1.663 1.459
H 2.765 -3.857 1.196
H -2.973 0.019 -0.384
H -0.641 1.949 0.990
N -0.509 -1.071 -0.816
C -0.427 0.102 -1.542
C -0.411 -0.882 0.622
O -0.141 4.130 -0.762
C 2.309 -2.982 0.699
H 0.115 -1.799 -1.137
O -1.778 -0.241 2.445
C 0.611 0.197 1.013
H 1.004 2.268 0.504
C 0.194 1.545 0.416
H -0.118 -1.842 1.046
N -0.048 3.720 -1.916
C -1.764 -0.559 1.277
S 2.278 -0.172 0.396
H -3.078 -1.678 0.021
O 0.191 4.398 -2.894
H 2.261 -1.620 2.324
H 0.647 0.275 2.098
C -0.186 1.355 -1.023
C -0.250 2.279 -2.095
C 2.689 -1.658 1.317
S -0.710 0.224 -3.232
N -0.490 1.851 -3.305
O 1.572 -3.138 -0.244

Structure: CC(=O)[C@H]1Nc2snc([N+](=O)[O-])c2C[C@@H]1SCC=O

22
C10H10O2
H -0.952 1.857 2.935
C 0.629 0.410 3.052
C 0.683 -1.220 1.280
C -0.105 0.756 -2.029
C 1.213 -0.702 2.456
C -0.428 -0.622 0.686
H -0.169 1.435 -1.189
C -0.487 1.000 2.469
O -2.064 -0.518 -1.190
H -0.807 -1.154 -2.776
H 2.078 -1.168 2.907
H 1.353 -0.028 -3.483
O -0.228 1.379 -3.311
H -1.885 0.934 0.829
H 1.809 1.588 -2.735
H -1.057 -2.276 -0.588
H 1.135 -2.089 0.820
H 1.038 0.812 3.968
C 1.042 0.850 -2.930
C -0.969 -1.194 -0.577
C -1.015 0.487 1.288
C -0.813 -0.536 -1.884

Structure: c1ccc([C@H]2O[C@H]2[C@H]2CO2)cc1